Relaxed molecules: calculated positions (bohr); atoms in no particular order

atom x y z
H1 0.866 0.117 4.063
C2 1.570 -1.483 0.483
O3 -0.585 3.093 -2.442
H4 0.677 -5.043 -1.168
H5 1.161 4.600 2.809
H6 3.794 3.021 1.555
C7 1.742 3.142 1.474
H8 -1.524 0.704 1.870
C9 0.518 0.631 2.092
H10 0.921 -5.061 2.174
H11 -5.641 -2.843 -0.950
C12 0.192 -4.009 0.555
H13 -2.939 -1.122 -1.966
O14 -2.430 -3.798 0.887
C15 -3.636 -2.971 -1.361
C16 1.018 4.027 -1.126
H17 -3.333 -4.332 -2.885
O18 3.501 -1.252 -0.721
O19 2.361 6.066 -1.837
H20 1.774 6.510 -3.507

Bonds of each atom but hydrogen, with their lengths:
C2: C9 2.857, C12 2.878, O18 2.287
O3: C16 2.275
C7: H5 2.060, H6 2.057, C9 2.861, C16 2.840
C9: H1 2.066, C2 2.857, C7 2.861, H8 2.055
C12: C2 2.878, H4 2.067, H10 2.064, O14 2.651
O14: C12 2.651, C15 2.682
C15: H11 2.051, H13 2.067, O14 2.682, H17 2.066
C16: O3 2.275, C7 2.840, O19 2.543
O18: C2 2.287
O19: C16 2.543, H20 1.825

Double bonds: C2=O18, O3=C16

SMILES: COCC(=O)CCC(=O)O

Atoms in the order of the SMILES: C15, O14, C12, C2, O18, C9, C7, C16, O3, O19


atom x y z
H1 3.722 1.148 -3.520
O2 0.283 1.658 -1.941
H3 0.006 3.289 1.612
C4 -1.180 -0.577 1.819
C5 -1.910 -2.800 0.235
H6 -2.034 -4.505 1.367
C7 -0.941 1.903 0.408
H8 -2.849 2.577 -0.003
H9 3.287 -0.531 -0.644
H10 3.777 2.786 -0.585
H11 -0.554 -3.056 -1.295
S12 -0.783 -0.709 4.853
C13 2.905 1.239 -1.640
H14 -3.730 -2.426 -0.662

Bonds of each atom but hydrogen, with their lengths:
O2: C7 2.660, C13 2.672
C4: C5 2.826, C7 2.863, S12 3.063
C5: C4 2.826, H6 2.050, H11 2.060, H14 2.063
C7: O2 2.660, H3 2.066, C4 2.863, H8 2.065
S12: C4 3.063
C13: H1 2.052, O2 2.672, H9 2.067, H10 2.066

Double bond: C4=S12

SMILES: COCC(C)=S

Atoms in the order of the SMILES: C13, O2, C7, C4, C5, S12


atom x y z
C1 -2.456 -3.590 -0.730
C2 1.042 -0.482 0.407
H3 3.853 0.465 3.025
B4 3.181 3.893 0.908
H5 3.969 7.422 1.375
H6 -4.655 -3.343 -4.176
O7 3.981 3.919 -1.522
H8 -0.694 -2.982 2.935
H9 3.744 2.263 -2.265
H10 -5.326 -0.949 -1.962
O11 1.993 -0.862 -1.659
C12 2.181 1.390 2.222
C13 -3.815 -2.091 -2.774
H14 -0.983 -4.752 -1.581
C15 -1.276 -1.902 1.269
O16 3.274 6.039 2.322
H17 0.921 1.783 3.799
H18 -2.512 -0.834 -3.750
H19 -2.635 -0.510 1.972
H20 -3.782 -4.872 0.190

Bonds of each atom but hydrogen, with their lengths:
C1: C13 2.876, H14 2.060, C15 2.870, H20 2.061
C2: O11 2.306, C12 2.845, C15 2.852
B4: O7 2.558, C12 2.999, O16 2.572
O7: B4 2.558, H9 1.830
O11: C2 2.306
C12: C2 2.845, H3 2.073, B4 2.999, H17 2.056
C13: C1 2.876, H6 2.059, H10 2.061, H18 2.057
C15: C1 2.870, C2 2.852, H8 2.069, H19 2.069
O16: B4 2.572, H5 1.815

Double bond: C2=O11

SMILES: CCCC(=O)CB(O)O

Atoms in the order of the SMILES: C13, C1, C15, C2, O11, C12, B4, O16, O7


atom x y z
H1 1.150 -2.827 -4.742
H2 5.549 2.112 -3.387
C3 -3.050 2.426 1.348
H4 0.201 0.348 -5.087
C5 5.608 0.528 -2.070
H6 6.492 -1.067 -3.038
H7 -6.931 -0.570 0.683
H8 0.676 -3.560 1.971
H9 -5.998 -2.706 3.105
H10 3.322 -4.748 0.298
Si11 0.461 3.070 1.087
C12 0.348 -1.209 -3.745
H13 -6.832 0.457 3.880
H14 -3.969 3.734 2.667
H15 -1.555 -1.713 -3.134
H16 3.761 -2.669 2.870
O17 -3.349 -0.109 2.186
H18 -3.967 2.683 -0.497
H19 1.506 3.483 3.653
H20 6.823 1.060 -0.492
C21 -5.918 -0.753 2.476
H22 0.761 5.472 -0.330
C23 2.549 -3.092 1.257
Si24 2.360 -0.347 -0.962

Bonds of each atom but hydrogen, with their lengths:
C3: Si11 3.579, H14 2.072, O17 2.687, H18 2.076
C5: H2 2.061, H6 2.065, H20 2.061, Si24 3.542
Si11: C3 3.579, H19 2.801, H22 2.805, Si24 4.414
C12: H1 2.063, H4 2.061, H15 2.061, Si24 3.541
O17: C3 2.687, C21 2.664
C21: H7 2.067, H9 2.053, H13 2.067, O17 2.664
C23: H8 2.058, H10 2.064, H16 2.061, Si24 3.535
Si24: C5 3.542, Si11 4.414, C12 3.541, C23 3.535

SMILES: COC[SiH2][Si](C)(C)C

Atoms in the order of the SMILES: C21, O17, C3, Si11, Si24, C12, C23, C5